# Calculated isomers (gas phase, 298.15 K, ±0.6 kcal/mol)

## C9H10F2N4O

isomer: relative enthalpy (kcal/mol)
NNCN(c1ccc2ocnc2c1)C(F)F: 4.4
N#C[C@]1(C(F)F)CC[C@@H]1[C@H](O)c1ncn[nH]1: 0.0

## C9H17NO

CC(C)(C)[C@H](CO)CCC#N: 0.0
NCC[C@H](CC=O)C1CCC1: 22.1
CC(=O)C[C@H](CN)C1CCC1: 12.0
COC[C@H](C#N)CC(C)(C)C: 8.0
C#C[C@H](CCCO)CN(C)C: 52.1
NC[C@H](CC=O)CC1CCC1: 22.2